**Computed conformers of C=C(CC#N)CO/C=C\NC(C)=O (gas phase, atoms numbered as in the SMILES, hydrogens last, ±0.4 kJ/mol)**

{"conformer": "1", "shape": "C1-C2-C3-C4 -135°; C1-C2-C6-O7 -142°; C2-C6-O7-C8 178°; C6-O7-C8-C9 114°; C8-C9-N10-C11 180°", "relative_energy_kj_per_mol": 0.0}
{"conformer": "2", "shape": "C1-C2-C3-C4 112°; C1-C2-C6-O7 -124°; C2-C6-O7-C8 -167°; C6-O7-C8-C9 156°; C8-C9-N10-C11 -179°; hydrogen bond N10-H···N5 2.27 Å", "relative_energy_kj_per_mol": 0.5}
{"conformer": "3", "shape": "C1-C2-C3-C4 -1°; C1-C2-C6-O7 -129°; C2-C6-O7-C8 67°; C6-O7-C8-C9 173°; C8-C9-N10-C11 -179°", "relative_energy_kj_per_mol": 5.6}
{"conformer": "4", "shape": "C1-C2-C3-C4 -122°; C1-C2-C6-O7 -1°; C2-C6-O7-C8 -78°; C6-O7-C8-C9 160°; C8-C9-N10-C11 -178°", "relative_energy_kj_per_mol": 10.5}
{"conformer": "5", "shape": "C1-C2-C3-C4 1°; C1-C2-C6-O7 -2°; C2-C6-O7-C8 176°; C6-O7-C8-C9 156°; C8-C9-N10-C11 -179°", "relative_energy_kj_per_mol": 12.6}